Computed positions (Å), relaxed molecules. Atoms in the order of the SMILES, hydrogens last

C=CN[N+](=O)[O-]

C1: at (-1.257, -0.947, 0.914)
C2: at (-0.093, -0.377, 0.604)
N3: at (0.201, 0.077, -0.684)
N4: at (1.204, 0.998, -0.885)
O5: at (1.183, 1.558, -1.969)
O6: at (2.027, 1.141, -0.003)
H7: at (-2.053, -1.062, 0.192)
H8: at (-1.414, -1.320, 1.911)
H9: at (0.720, -0.255, 1.300)
H10: at (-0.518, 0.189, -1.381)

Angles: C1–C2–N3 123°, C2–N3–N4 120°, N3–N4–O5 115°, N3–N4–O6 118°, O5–N4–O6 127°

CC(=O)/C=C/[C@H](C=O)C(N)=O

C1: at (1.450, 2.902, -0.220)
C2: at (0.757, 2.283, -1.407)
O3: at (0.685, 2.860, -2.474)
C4: at (0.151, 0.937, -1.266)
C5: at (0.143, 0.232, -0.131)
C6: at (-0.519, -1.103, -0.009)
C7: at (-2.012, -0.973, 0.283)
O8: at (-2.743, -1.922, 0.431)
C9: at (0.194, -1.985, 1.029)
N10: at (-0.340, -3.218, 1.183)
O11: at (1.185, -1.596, 1.610)
H12: at (0.750, 3.030, 0.605)
H13: at (1.848, 3.867, -0.512)
H14: at (2.256, 2.258, 0.130)
H15: at (-0.293, 0.550, -2.176)
H16: at (0.609, 0.616, 0.766)
H17: at (-0.469, -1.635, -0.963)
H18: at (-2.403, 0.056, 0.326)
H19: at (-1.284, -3.380, 0.872)
H20: at (0.033, -3.782, 1.926)

Angles: C1–C2–O3 122°, C1–C2–C4 119°, O3–C2–C4 119°, C2–C4–C5 124°, C4–C5–C6 123°, C5–C6–C7 112°, C5–C6–C9 111°, C7–C6–C9 112°, C6–C7–O8 123°, C6–C9–N10 115°, C6–C9–O11 121°, N10–C9–O11 124°

C6 [C@H]: H17, C7, C9 anticlockwise seen from C5
C4=C5 E: C2 and C6 on opposite sides

C#CCOC(=O)CB(O)O

C1: at (-3.436, -0.887, 1.387)
C2: at (-2.389, -0.305, 1.511)
C3: at (-1.131, 0.411, 1.664)
O4: at (-0.207, -0.116, 0.696)
C5: at (0.987, 0.540, 0.654)
O6: at (1.229, 1.473, 1.370)
C7: at (1.882, -0.055, -0.383)
B8: at (1.272, -0.096, -1.850)
O9: at (2.137, 0.055, -2.886)
O10: at (-0.043, -0.311, -2.107)
H11: at (-4.357, -1.403, 1.278)
H12: at (-0.720, 0.277, 2.663)
H13: at (-1.263, 1.478, 1.495)
H14: at (2.833, 0.469, -0.364)
H15: at (2.065, -1.096, -0.100)
H16: at (1.693, -0.024, -3.732)
H17: at (-0.554, -0.412, -1.299)

Angles: C1–C2–C3 179°, C2–C3–O4 108°, C3–O4–C5 114°, O4–C5–O6 122°, O4–C5–C7 111°, O6–C5–C7 127°, C5–C7–B8 115°, C7–B8–O9 117°, C7–B8–O10 123°, O9–B8–O10 119°

COCCC(=O)NC[N+](=O)[O-]

C1: at (0.088, 2.664, 0.593)
O2: at (0.819, 1.550, 0.119)
C3: at (1.141, 0.655, 1.170)
C4: at (1.743, -0.606, 0.574)
C5: at (0.709, -1.468, -0.112)
O6: at (0.488, -2.621, 0.193)
N7: at (0.023, -0.835, -1.129)
C8: at (-1.156, -1.428, -1.608)
N9: at (-2.345, -1.202, -0.671)
O10: at (-3.376, -1.765, -0.991)
O11: at (-2.195, -0.475, 0.294)
H12: at (-0.864, 2.346, 1.027)
H13: at (0.660, 3.210, 1.346)
H14: at (-0.099, 3.313, -0.257)
H15: at (0.237, 0.413, 1.741)
H16: at (1.859, 1.128, 1.847)
H17: at (2.190, -1.212, 1.358)
H18: at (2.520, -0.324, -0.138)
H19: at (0.094, 0.174, -1.127)
H20: at (-1.061, -2.506, -1.671)
H21: at (-1.476, -1.008, -2.556)

Angles: C1–O2–C3 111°, O2–C3–C4 109°, C3–C4–C5 112°, C4–C5–O6 124°, C4–C5–N7 114°, O6–C5–N7 122°, C5–N7–C8 118°, N7–C8–N9 112°, C8–N9–O10 115°, C8–N9–O11 119°, O10–N9–O11 126°

N[C@H](C=O)/C=C/C(F)F

N1: at (0.983, 1.870, 0.980)
C2: at (0.361, 1.154, -0.112)
C3: at (-0.828, 1.945, -0.630)
O4: at (-1.043, 3.089, -0.323)
C5: at (-0.094, -0.208, 0.326)
C6: at (0.108, -1.324, -0.370)
C7: at (-0.384, -2.642, 0.107)
F8: at (-1.218, -3.195, -0.817)
F9: at (0.657, -3.506, 0.251)
H10: at (0.845, 2.864, 0.861)
H11: at (1.969, 1.671, 1.041)
H12: at (1.003, 1.029, -0.998)
H13: at (-1.477, 1.403, -1.337)
H14: at (-0.621, -0.237, 1.273)
H15: at (0.652, -1.330, -1.307)
H16: at (-0.916, -2.587, 1.055)

Angles: N1–C2–C3 110°, N1–C2–C5 111°, C3–C2–C5 110°, C2–C3–O4 123°, C2–C5–C6 124°, C5–C6–C7 122°, C6–C7–F8 110°, C6–C7–F9 110°, F8–C7–F9 106°

C2 [C@H]: H12, C3, C5 anticlockwise seen from N1
C5=C6 E: C2 and C7 on opposite sides

FC(F)(F)O[C@H]1COCO1

F1: at (-3.120, -0.449, 0.874)
C2: at (-2.225, -0.318, -0.088)
F3: at (-2.105, -1.483, -0.717)
F4: at (-2.695, 0.560, -0.982)
O5: at (-1.074, 0.100, 0.471)
C6: at (0.017, 0.341, -0.430)
C7: at (1.038, 1.184, 0.350)
O8: at (2.215, 0.394, 0.345)
C9: at (1.760, -0.918, 0.174)
O10: at (0.694, -0.824, -0.756)
H11: at (-0.368, 0.791, -1.338)
H12: at (1.255, 2.133, -0.131)
H13: at (0.671, 1.348, 1.363)
H14: at (2.548, -1.526, -0.253)
H15: at (1.392, -1.333, 1.117)

Angles: F1–C2–F3 109°, F1–C2–F4 108°, F1–C2–O5 108°, F3–C2–F4 107°, F3–C2–O5 113°, F4–C2–O5 112°, C2–O5–C6 116°, O5–C6–C7 106°, O5–C6–O10 112°, C7–C6–O10 105°, C6–C7–O8 104°, C7–O8–C9 105°, O8–C9–O10 105°, C6–O10–C9 106°